Computed electron affinities of radicals (isolated molecules, 298.15 K, machine-learned potential, ±0.02 eV):

radical	anion	electron affinity (eV)
[NH]CCC=CCC(F)(F)F	[NH-]CCC=CCC(F)(F)F	1.132
CS[C]1CCC(CCO)C1=O	CS[C-]1CCC(CCO)C1=O	2.175
CSC1CCC(CC[O])C1=O	CSC1CCC(CC[O-])C1=O	2.194
CSC1CC[C](CCO)C1=O	CSC1CC[C-](CCO)C1=O	2.276